**Calculated geometry and vibrations (isolated molecules, Å, at the energy minimum)**

CCC(=O)/C=C/c1ccc(C(F)(F)F)cc1, C12H11F3O

Harmonic vibrations (cm^-1): 6, 20, 44, 56, 64, 118, 133, 158, 198, 214, 236, 263, 315, 376, 397, 405, 417, 493, 501, 551, 586, 604, 617, 646, 683, 742, 769, 796, 836, 845, 850, 884, 918, 977, 992, 1015, 1017, 1035, 1057, 1092, 1093, 1129, 1151, 1179, 1205, 1208, 1229, 1285, 1302, 1330, 1342, 1351, 1360, 1394, 1423, 1446, 1462, 1501, 1508, 1558, 1622, 1666, 1673, 1756, 3024, 3057, 3058, 3135, 3138, 3158, 3173, 3188, 3195, 3209, 3220
Zero-point energy: 128.2 kcal/mol
Entropy at 298.15 K (vibrations below 60 cm^-1 counted as 60): 525.6 J/(mol K)
Rotational constants (GHz): 2.056, 0.157, 0.150

27
CCC(=O)/C=C/c1ccc(C(F)(F)F)cc1
C -1.71 1.39 -4.96
C -0.88 1.47 -3.69
C -1.23 0.41 -2.68
O -2.11 -0.41 -2.87
C -0.43 0.42 -1.42
C -0.69 -0.45 -0.44
C 0.00 -0.55 0.85
C -0.49 -1.45 1.80
C 0.12 -1.59 3.04
C 1.25 -0.83 3.33
C 1.92 -0.94 4.66
F 1.50 -1.99 5.36
F 1.70 0.15 5.42
F 3.25 -1.05 4.54
C 1.76 0.06 2.39
C 1.14 0.20 1.16
H -1.57 0.44 -5.45
H -2.77 1.48 -4.72
H -1.43 2.19 -5.65
H -0.99 2.44 -3.20
H 0.19 1.38 -3.91
H 0.36 1.16 -1.34
H -1.50 -1.15 -0.61
H -1.36 -2.04 1.56
H -0.27 -2.28 3.77
H 2.64 0.64 2.62
H 1.55 0.89 0.44

CC/C=C/C(=O)CC(F)F, C7H10F2O

Harmonic vibrations (cm^-1): 32, 53, 95, 104, 141, 193, 205, 218, 288, 364, 423, 500, 522, 536, 579, 671, 735, 847, 864, 915, 922, 1012, 1037, 1070, 1095, 1110, 1120, 1158, 1223, 1246, 1286, 1298, 1334, 1355, 1390, 1403, 1425, 1441, 1466, 1476, 1509, 1516, 1692, 1734, 3026, 3046, 3054, 3064, 3120, 3121, 3129, 3146, 3156, 3191
Zero-point energy: 101.0 kcal/mol
Entropy at 298.15 K (vibrations below 60 cm^-1 counted as 60): 435.4 J/(mol K)
Rotational constants (GHz): 3.067, 0.508, 0.468

20
CC/C=C/C(=O)CC(F)F
C 0.74 0.37 -3.18
C 0.45 -0.86 -2.33
C 0.11 -0.58 -0.90
C 0.01 0.63 -0.34
C -0.35 0.88 1.06
O -0.49 2.01 1.47
C -0.57 -0.31 1.99
C -0.57 0.11 3.44
F -0.99 -0.94 4.20
F 0.69 0.41 3.83
H 0.98 0.07 -4.20
H -0.11 1.04 -3.22
H 1.59 0.93 -2.78
H -0.38 -1.43 -2.77
H 1.30 -1.54 -2.35
H -0.06 -1.46 -0.28
H 0.16 1.53 -0.92
H 0.20 -1.07 1.86
H -1.53 -0.76 1.76
H -1.20 0.97 3.65

CC/C=C\C(=O)CCC#N, C8H11NO

Harmonic vibrations (cm^-1): 28, 56, 71, 87, 103, 190, 219, 235, 295, 332, 366, 399, 477, 525, 591, 735, 747, 803, 815, 858, 925, 961, 1010, 1027, 1032, 1061, 1096, 1123, 1144, 1186, 1263, 1300, 1308, 1316, 1349, 1399, 1408, 1456, 1466, 1478, 1493, 1506, 1514, 1670, 1744, 2298, 3043, 3045, 3055, 3084, 3085, 3112, 3127, 3130, 3135, 3146, 3172
Zero-point energy: 109.5 kcal/mol
Entropy at 298.15 K (vibrations below 60 cm^-1 counted as 60): 442.2 J/(mol K)
Rotational constants (GHz): 4.669, 0.484, 0.453

21
CC/C=C\C(=O)CCC#N
C -2.59 -0.92 -1.74
C -2.34 0.42 -1.04
C -2.04 0.22 0.41
C -0.84 0.06 0.98
C 0.46 0.07 0.26
O 0.56 -0.02 -0.95
C 1.68 0.18 1.14
C 2.96 0.20 0.31
C 4.15 0.30 1.17
N 5.06 0.37 1.87
H -2.86 -0.76 -2.79
H -1.69 -1.53 -1.71
H -3.39 -1.47 -1.26
H -3.23 1.05 -1.13
H -1.51 0.93 -1.53
H -2.90 0.18 1.07
H -0.78 -0.07 2.05
H 1.69 -0.65 1.84
H 1.60 1.09 1.75
H 2.96 1.05 -0.38
H 3.03 -0.69 -0.30

CC/C=C\C(=O)CCc1ccccc1, C13H16O

Harmonic vibrations (cm^-1): 16, 26, 37, 50, 87, 146, 163, 214, 225, 257, 302, 354, 386, 398, 411, 474, 507, 565, 610, 629, 682, 711, 751, 766, 791, 802, 844, 860, 904, 926, 965, 971, 988, 1004, 1010, 1020, 1022, 1045, 1052, 1093, 1096, 1118, 1144, 1171, 1188, 1199, 1233, 1240, 1262, 1307, 1333, 1348, 1360, 1370, 1390, 1406, 1453, 1458, 1485, 1491, 1492, 1505, 1514, 1533, 1632, 1654, 1672, 1743, 3020, 3040, 3051, 3055, 3073, 3110, 3112, 3126, 3132, 3142, 3161, 3167, 3179, 3188, 3197, 3206
Zero-point energy: 161.3 kcal/mol
Entropy at 298.15 K (vibrations below 60 cm^-1 counted as 60): 493.8 J/(mol K)
Rotational constants (GHz): 1.212, 0.358, 0.323

30
CC/C=C\C(=O)CCc1ccccc1
C -4.18 -0.84 0.65
C -3.03 -1.28 -0.25
C -2.09 -2.17 0.49
C -0.97 -1.82 1.14
C -0.43 -0.45 1.24
O -1.10 0.55 0.99
C 1.00 -0.34 1.71
C 1.64 1.01 1.41
C 1.95 1.17 -0.06
C 1.10 1.89 -0.91
C 1.39 2.00 -2.26
C 2.52 1.39 -2.79
C 3.37 0.68 -1.96
C 3.09 0.57 -0.60
H -4.71 -1.70 1.05
H -3.80 -0.24 1.47
H -4.89 -0.23 0.09
H -3.42 -1.82 -1.11
H -2.50 -0.40 -0.62
H -2.35 -3.23 0.50
H -0.38 -2.59 1.62
H 0.98 -0.52 2.79
H 1.59 -1.15 1.28
H 2.56 1.10 1.98
H 0.97 1.80 1.73
H 0.21 2.34 -0.50
H 0.72 2.56 -2.91
H 2.74 1.48 -3.85
H 4.26 0.21 -2.36
H 3.76 0.02 0.04

CC/C=C/C(=O)CF, C6H9FO

Harmonic vibrations (cm^-1): 43, 69, 113, 135, 197, 249, 275, 288, 492, 553, 556, 584, 728, 854, 896, 914, 1015, 1028, 1038, 1091, 1111, 1119, 1196, 1267, 1296, 1327, 1346, 1388, 1390, 1425, 1473, 1483, 1509, 1515, 1677, 1750, 3025, 3045, 3052, 3073, 3119, 3127, 3132, 3155, 3220
Zero-point energy: 87.7 kcal/mol
Entropy at 298.15 K (vibrations below 60 cm^-1 counted as 60): 395.8 J/(mol K)
Rotational constants (GHz): 3.315, 1.077, 0.825

17
CC/C=C/C(=O)CF
C -0.32 2.32 0.82
C 0.85 1.46 1.26
C 0.90 0.10 0.66
C -0.00 -0.42 -0.19
C 0.18 -1.80 -0.70
O 1.11 -2.52 -0.40
C -0.86 -2.36 -1.65
F -1.87 -1.46 -1.94
H -0.32 2.48 -0.25
H -0.27 3.30 1.30
H -1.27 1.86 1.09
H 1.80 1.96 1.02
H 0.86 1.35 2.35
H 1.73 -0.54 0.94
H -0.87 0.13 -0.52
H -1.29 -3.25 -1.21
H -0.36 -2.63 -2.58

CC/C=C/C(=O)C[SiH3], C6H12OSi

Harmonic vibrations (cm^-1): 44, 50, 93, 113, 146, 172, 178, 253, 359, 386, 494, 510, 544, 600, 638, 767, 790, 853, 868, 897, 927, 942, 965, 970, 1005, 1041, 1094, 1100, 1158, 1175, 1264, 1295, 1319, 1327, 1365, 1416, 1455, 1491, 1507, 1514, 1692, 1722, 2253, 2257, 2274, 3035, 3042, 3063, 3085, 3119, 3124, 3128, 3149, 3170
Zero-point energy: 101.8 kcal/mol
Entropy at 298.15 K (vibrations below 60 cm^-1 counted as 60): 426.9 J/(mol K)
Rotational constants (GHz): 2.242, 0.898, 0.698

20
CC/C=C/C(=O)C[SiH3]
C 1.49 0.30 -2.52
C 0.52 1.30 -1.89
C -0.14 0.74 -0.68
C -0.02 1.25 0.55
C -0.63 0.69 1.78
O -0.41 1.22 2.85
C -1.48 -0.55 1.69
Si -0.45 -2.13 1.80
H 0.99 -0.63 -2.77
H 1.93 0.71 -3.43
H 2.30 0.06 -1.83
H -0.24 1.56 -2.63
H 1.05 2.23 -1.63
H -0.72 -0.16 -0.83
H 0.58 2.14 0.73
H -2.07 -0.58 0.78
H -2.15 -0.54 2.54
H 0.33 -2.13 3.05
H 0.47 -2.22 0.65
H -1.36 -3.29 1.78